**Bird cut from germanium, Ge32H48, heated, 1.5 ps at each temperature, computed**

temperature (K),bonds left from before heating,pieces,outcome
300,100%,1,holds its shape
700,100%,1,holds its shape
1100,100%,1,holds its shape
1600,100%,1,holds its shape
2200,98%,1,holds its shape

**Dumbbell cut from diamond, C30H42, heated, 1.5 ps at each temperature**

| temperature (K) | bonds left from before heating | pieces | outcome |
| --- | --- | --- | --- |
| 300 | 100% | 1 | holds its shape |
| 700 | 100% | 1 | holds its shape |
| 1100 | 100% | 1 | bends but holds |
| 1600 | 100% | 1 | holds its shape |
| 2200 | 100% | 1 | bends but holds |

**Ladder cut from copper, Cu24**

Root-mean-square spreads of the atoms along three axes (Å): as cut 3.4 × 2.9 × 0.8, relaxed 2.5 × 1.9 × 1.1

Energy released: 13.1 eV, error not measured

As cut (Å):
Cu -3.59 -1.80 1.79
Cu -3.57 -1.80 5.40
Cu -3.59 -1.77 9.00
Cu -3.60 -0.03 0.02
Cu -3.57 -0.01 3.62
Cu -3.62 -0.05 7.23
Cu -1.76 -1.80 3.59
Cu -1.78 -1.81 7.19
Cu -1.82 -0.00 1.83
Cu -0.02 -0.02 3.55
Cu 0.00 0.02 7.19
Cu 1.81 -1.79 3.61
Cu 1.82 -1.78 7.16
Cu 1.79 0.01 1.78
Cu 3.57 -1.83 1.83
Cu 3.58 -1.80 5.40
Cu 3.59 -1.76 9.00
Cu 3.62 -0.01 -0.02
Cu 3.61 -0.01 3.61
Cu 3.59 0.01 7.24
Cu 3.58 -0.01 10.77
Cu 5.40 0.02 1.81
Cu 5.36 -0.00 5.40
Cu 5.37 0.02 9.00

Relaxed (Å):
Cu (-3.24, -1.21, 2.92); Cu (-3.00, -2.40, 4.99); Cu (-2.43, -0.95, 6.97); Cu (-2.93, 1.19, 3.33); Cu (-1.79, -0.37, 4.68); Cu (-0.16, 0.03, 6.39); Cu (-0.99, -2.26, 3.39); Cu (-0.75, -2.33, 5.97); Cu (-1.19, -0.05, 2.28); Cu (0.38, 0.63, 4.02); Cu (-0.40, -1.39, 8.28); Cu (1.05, -1.60, 4.53); Cu (1.55, -1.88, 6.88); Cu (0.99, -1.01, 2.15); Cu (2.74, -2.50, 2.98); Cu (3.41, -1.81, 5.21); Cu (3.72, -0.76, 7.35); Cu (3.39, -0.86, 1.38); Cu (2.75, -0.01, 3.50); Cu (2.15, 0.41, 5.78); Cu (1.58, 0.24, 8.11); Cu (4.86, -1.10, 3.33); Cu (4.53, 0.37, 5.29); Cu (3.56, 1.62, 7.28)

**Stick-man cut from lithium fluoride, Li16F16**

Root-mean-square spreads of the atoms along three axes (Å): as cut 4.5 × 2.1 × 0.8, relaxed 3.5 × 1.5 × 1.0

Energy released: 21.0 eV, ±2%

**Stick-man cut from silicon carbide, C16H40Si16, heated, 1.5 ps at each temperature**

| temperature (K) | bonds left from before heating | pieces | outcome |
| --- | --- | --- | --- |
| 300 | 100% | 1 | holds its shape |
| 700 | 100% | 1 | holds its shape |
| 1100 | 100% | 1 | holds its shape |
| 1600 | 100% | 1 | holds its shape |
| 2200 | 100% | 1 | holds its shape |

**Tree cut from silver, Ag28**

Root-mean-square spreads of the atoms along three axes (Å): as cut 3.3 × 2.7 × 1.9, relaxed 2.8 × 2.0 × 1.7

Energy released: 10.0 eV, error not measured